Distorted molecules, calculated positions (Å), relaxed positions (Å), forces (eV/Å, ±0.009) and work on the way back, half of force times distance (eV). Atoms in the order of the SMILES, hydrogens last

N#Cc1ccc([C@H]2CC[C@H](C=O)CC2)cc1

Positions:
N1 -3.927 5.079 -1.809
C2 -3.237 4.108 -1.515
C3 -2.515 3.159 -1.252
C4 -2.877 1.813 -1.728
C5 -2.124 0.757 -1.283
C6 -0.971 0.764 -0.641
C7 -0.196 -0.358 -0.215
C8 1.236 -0.386 -0.580
C9 2.133 -1.755 -0.295
C10 2.071 -2.020 0.952
C11 2.853 -3.167 1.488
O12 3.353 -3.839 0.703
C13 0.650 -1.957 1.664
C14 -0.198 -0.556 1.295
C15 -0.538 2.038 -0.152
C16 -1.236 3.169 -0.472
H17 -3.680 1.652 -2.332
H18 -2.482 -0.196 -1.787
H19 -0.631 -1.241 -0.616
H20 1.724 0.467 -0.206
H21 1.086 -0.241 -1.772
H22 1.529 -2.437 -0.978
H23 3.054 -1.546 -0.811
H24 2.523 -1.061 1.606
H25 2.928 -3.351 2.523
H26 0.230 -2.794 1.261
H27 0.742 -2.045 2.690
H28 -1.123 -0.618 1.771
H29 0.244 0.047 1.710
H30 0.204 2.069 0.593
H31 -1.112 4.177 -0.148

Relaxed positions:
N1 -3.864 5.157 -1.822
C2 -3.243 4.218 -1.548
C3 -2.473 3.057 -1.209
C4 -2.870 1.800 -1.662
C5 -2.117 0.682 -1.328
C6 -0.967 0.791 -0.547
C7 -0.163 -0.433 -0.194
C8 1.267 -0.359 -0.738
C9 2.057 -1.617 -0.396
C10 2.068 -1.862 1.104
C11 2.825 -3.105 1.488
O12 3.347 -3.861 0.706
C13 0.642 -1.942 1.661
C14 -0.144 -0.681 1.318
C15 -0.584 2.059 -0.101
C16 -1.324 3.185 -0.425
H17 -3.759 1.705 -2.267
H18 -2.427 -0.292 -1.682
H19 -0.652 -1.294 -0.663
H20 1.768 0.515 -0.310
H21 1.241 -0.210 -1.818
H22 1.611 -2.483 -0.889
H23 3.079 -1.544 -0.771
H24 2.572 -1.027 1.612
H25 2.869 -3.307 2.575
H26 0.142 -2.812 1.225
H27 0.663 -2.092 2.742
H28 -1.165 -0.758 1.693
H29 0.315 0.178 1.817
H30 0.305 2.172 0.504
H31 -1.021 4.162 -0.078

Forces:
N1 2.860 -4.212 1.334
C2 -9.775 14.363 -3.914
C3 8.632 -13.186 2.411
C4 2.455 3.480 2.861
C5 -2.801 -3.246 -3.947
C6 2.032 3.596 2.219
C7 0.139 -2.855 2.425
C8 0.788 -1.062 -4.830
C9 -3.677 4.039 -12.719
C10 -0.098 1.979 15.030
C11 -2.713 3.431 0.916
O12 3.384 -4.522 -3.716
C13 0.500 3.176 -2.946
C14 -5.341 -13.330 -6.639
C15 -1.403 -0.207 -0.767
C16 -3.286 0.924 -1.286
H17 -2.162 -0.230 -1.438
H18 0.595 0.741 1.083
H19 -0.580 -0.954 -0.565
H20 0.907 1.107 0.490
H21 1.397 -0.288 2.302
H22 0.997 0.044 0.857
H23 0.572 -0.315 0.263
H24 -0.240 -1.915 -1.454
H25 -0.035 -0.062 1.873
H26 -2.204 -2.173 -0.787
H27 0.256 -0.158 2.018
H28 -1.855 -0.348 0.383
H29 8.395 11.640 7.407
H30 1.170 0.246 0.411
H31 1.090 0.300 0.725

Work:
N1 -0.083
C2 0.884
C3 0.906
C4 0.080
C5 0.201
C6 0.157
C7 0.135
C8 0.379
C9 1.061
C10 1.299
C11 0.144
O12 0.034
C13 0.026
C14 0.613
C15 0.011
C16 0.122
H17 0.033
H18 0.038
H19 0.045
H20 0.021
H21 0.051
H22 0.078
H23 0.012
H24 -0.043
H25 0.048
H26 0.131
H27 0.046
H28 0.048
H29 1.457
H30 0.053
H31 0.073

Sum of the work: 8.058 eV. Energy above the relaxed shape: 7.378 eV

C(=C/C=C/[C@@H]1CO1)/C=C/C1CC1

Positions:
C1 0.090 1.649 0.656
C2 -0.067 1.870 -0.618
C3 -0.404 0.808 -1.541
C4 -0.546 1.001 -2.862
C5 -0.866 -0.084 -3.799
C6 -0.440 -0.029 -5.200
O7 -1.794 0.239 -4.848
C8 0.009 0.509 1.475
C9 0.227 0.460 2.799
C10 0.182 -0.754 3.640
C11 0.221 -2.131 3.049
C12 1.423 -1.606 3.782
H13 0.368 2.624 1.282
H14 0.051 2.856 -1.052
H15 -0.546 -0.193 -1.149
H16 -0.424 1.989 -3.290
H17 -1.027 -1.062 -3.358
H18 -0.278 -0.952 -5.744
H19 0.122 0.831 -5.543
H20 -0.259 -0.402 0.954
H21 0.477 1.383 3.313
H22 -0.397 -0.649 4.549
H23 -0.372 -2.895 3.526
H24 0.298 -2.222 1.977
H25 1.651 -2.014 4.756
H26 2.276 -1.319 3.187

Relaxed positions:
C1 0.115 1.737 0.714
C2 -0.067 1.870 -0.618
C3 -0.404 0.808 -1.541
C4 -0.546 1.001 -2.862
C5 -0.866 -0.084 -3.799
C6 -0.440 -0.029 -5.200
O7 -1.794 0.239 -4.848
C8 0.009 0.509 1.475
C9 0.227 0.460 2.799
C10 0.182 -0.754 3.640
C11 0.221 -2.131 3.049
C12 1.423 -1.606 3.782
H13 0.368 2.624 1.282
H14 0.051 2.856 -1.052
H15 -0.546 -0.193 -1.149
H16 -0.424 1.989 -3.290
H17 -1.027 -1.062 -3.358
H18 -0.278 -0.952 -5.744
H19 0.122 0.831 -5.543
H20 -0.259 -0.402 0.954
H21 0.477 1.383 3.313
H22 -0.397 -0.649 4.549
H23 -0.372 -2.895 3.526
H24 0.298 -2.222 1.977
H25 1.651 -2.014 4.756
H26 2.276 -1.319 3.187

Forces:
C1 1.459 4.395 4.103
C2 -0.508 -0.583 -2.636
C3 -0.077 0.032 -0.499
C4 -0.001 -0.092 0.013
C5 -0.009 0.010 0.001
C6 0.007 0.006 -0.016
O7 -0.009 -0.005 -0.003
C8 -0.321 -1.759 0.000
C9 0.017 0.208 -0.100
C10 -0.033 -0.005 -0.034
C11 0.010 0.000 0.007
C12 -0.001 -0.024 0.030
H13 -0.564 -1.998 -1.240
H14 0.021 -0.015 0.209
H15 0.008 0.012 0.012
H16 -0.002 0.014 -0.004
H17 0.003 0.007 -0.002
H18 -0.003 0.000 0.004
H19 0.003 -0.003 0.002
H20 -0.021 -0.267 0.199
H21 0.006 0.036 -0.001
H22 0.007 0.011 -0.011
H23 0.003 0.001 0.004
H24 -0.005 0.003 -0.006
H25 -0.008 0.016 -0.021
H26 0.017 0.004 -0.010

Work:
C1 0.331
C2 0.000
C3 0.000
C4 0.000
C5 0.000
C6 0.000
O7 0.000
C8 0.000
C9 0.000
C10 0.000
C11 0.000
C12 0.000
H13 0.000
H14 0.000
H15 0.000
H16 0.000
H17 0.000
H18 0.000
H19 0.000
H20 0.000
H21 0.000
H22 0.000
H23 0.000
H24 0.000
H25 0.000
H26 0.000

Sum of the work: 0.331 eV. Energy above the relaxed shape: 0.347 eV